Conformers, calculated (isolated molecules, atoms numbered as in the SMILES, hydrogens last, machine-learned potential, ±0.004 eV)

CNc1nc(Nc2c(Cl)c(C=O)nc(Cl)c2S(N)(=O)=O)ns1

conformer: shape | relative energy (eV)
1: C1-N2-C3-N4 -170°; N4-C5-N6-C7 3°; C5-N6-C7-C8 -139°; C8-C10-C11-O12 -6°; C14-C16-S17-N18 -49° | 0.000
2: C1-N2-C3-N4 -6°; N4-C5-N6-C7 -5°; C5-N6-C7-C8 138°; C8-C10-C11-O12 6°; C14-C16-S17-N18 50° | 0.008
3: C1-N2-C3-N4 -170°; N4-C5-N6-C7 175°; C5-N6-C7-C8 -59°; C8-C10-C11-O12 0°; C14-C16-S17-N18 -57°; hydrogen bond N6-H···O20 1.85 Å | 0.027
4: C1-N2-C3-N4 -9°; N4-C5-N6-C7 -176°; C5-N6-C7-C8 59°; C8-C10-C11-O12 0°; C14-C16-S17-N18 57°; hydrogen bond N6-H···O19 1.85 Å | 0.047
5: C1-N2-C3-N4 7°; N4-C5-N6-C7 13°; C5-N6-C7-C8 52°; C8-C10-C11-O12 -8°; C14-C16-S17-N18 58°; hydrogen bond N6-H···O19 1.84 Å | 0.049

CNc1nc(OC(=O)[C@@H]2CCN(C(=O)OC)C2)ccc1C=O

1: C1-N2-C3-N4 -1°; N4-C5-O6-C7 53°; C5-O6-C7-O8 31°; O6-C7-C9-C10 -171°; C11-N12-C13-O14 -172°; hydrogen bond N2-H···O22 1.94 Å | 0.000
2: C1-N2-C3-N4 3°; N4-C5-O6-C7 -55°; C5-O6-C7-O8 -32°; O6-C7-C9-C10 29°; C11-N12-C13-O14 -172°; hydrogen bond N2-H···O22 1.94 Å | 0.063
3: C1-N2-C3-N4 1°; N4-C5-O6-C7 -75°; C5-O6-C7-O8 -9°; O6-C7-C9-C10 -96°; C11-N12-C13-O14 2°; hydrogen bond N2-H···O22 1.93 Å | 0.071
4: C1-N2-C3-N4 -1°; N4-C5-O6-C7 131°; C5-O6-C7-O8 -4°; O6-C7-C9-C10 -75°; C11-N12-C13-O14 176°; hydrogen bond N2-H···O22 1.93 Å | 0.101